Computed enthalpies of isomers (isolated molecules, 298.15 K)

C7H10N2O (±0.5 kcal/mol)

isomer,relative enthalpy (kcal/mol)
N#C[C@@H]1CCC(=O)[C@@H](N)C1,0.0
CC#C[C@@H]1C(=O)N[C@@H]1CN,43.0

C11H21F3N6Si (±0.3 kcal/mol)

isomer,relative enthalpy (kcal/mol)
C[Si](C)(C)n1nnnc1N[C@@H]1CC[C@@H](CC(F)(F)F)[C@@H]1N,0.0
C[Si](C)(C)n1nnnc1N[C@@H]1CC[C@H](CC(F)(F)F)[C@H]1N,0.5
C[Si](C)(C)n1nnnc1N[C@@H]1CC[C@H](CC(F)(F)F)[C@@H]1N,0.9
C[Si](C)(C)n1nnnc1N[C@@H]1CC[C@@H](CC(F)(F)F)[C@H]1N,1.6

C5H8OSi (±0.3 kcal/mol)

isomer,relative enthalpy (kcal/mol)
CC(=O)C=C=C[SiH3],0.0
CC(=O)[C@@H]1C=C1[SiH3],18.4
CC(=O)C1=C[C@@H]1[SiH3],27.8

C12H21NO2 (±0.2 kcal/mol)

isomer,relative enthalpy (kcal/mol)
O=C[C@@H]1CC[C@@H]2CCCC[C@]2(NO)CC1,0.0
O=C[C@@H]1CC[C@H]2CCCC[C@]2(NO)CC1,0.2
O=C[C@@H]1CC[C@H]2CCCC[C@@]2(NO)CC1,0.5
O=C[C@@H]1CC[C@@H]2CCCC[C@@]2(NO)CC1,0.8

C15H18N4O2 (±0.3 kcal/mol)

isomer,relative enthalpy (kcal/mol)
CC(=O)N[C@@](O)(c1nnc[nH]1)[C@@H]1CCCc2ccccc21,0.0
CC(=O)N[C@@](O)(c1nnc[nH]1)[C@H]1CCCc2ccccc21,2.8

C5H10O4 (±0.19 kcal/mol)

isomer,relative enthalpy (kcal/mol)
O=C[C@@H](O)[C@@H](O)CCO,0.0
O=C[C@@H](O)[C@H](O)CCO,0.2